One bond to hydrogen stretched or pressed: computed positions (Å) and forces (eV/Å, ±0.009); atoms in the order of the SMILES, hydrogens last

molecule	bond	relaxed length (Å)	length (Å)	force on H, away from its neighbour (eV/Å)	energy above the relaxed shape (eV)
Clc1ccc([C@@H]2C[C@@H]2Oc2ccccc2)cc1	C16–H29	1.079	0.993	3.938	0.157
CP(C)(=O)c1cccc(-c2ccc(C#N)cc2)c1	C3–H22	1.090	1.307	-4.005	0.533

# Clc1ccc([C@@H]2C[C@@H]2Oc2ccccc2)cc1

atom x y z Fx Fy Fz
Cl1 -4.623 -1.564 -0.320 0.008 0.006 -0.005
C2 -3.111 -0.859 -0.791 -0.024 -0.050 0.021
C3 -3.014 0.516 -0.939 0.008 0.024 -0.001
C4 -1.797 1.069 -1.312 0.043 0.004 -0.017
C5 -0.673 0.271 -1.544 -0.118 0.085 0.017
C6 0.602 0.932 -1.913 -0.016 -0.038 0.019
C7 1.718 0.202 -2.628 0.022 0.009 -0.021
C8 1.898 0.584 -1.207 0.026 0.023 -0.017
O9 1.910 -0.473 -0.301 -0.020 -0.005 -0.019
C10 1.468 -0.199 0.965 -0.014 0.009 0.048
C11 0.975 1.038 1.367 0.007 -0.010 -0.013
C12 0.549 1.205 2.683 0.010 0.004 0.003
C13 0.610 0.157 3.590 0.001 -0.024 -0.026
C14 1.103 -1.079 3.173 -0.015 0.032 0.025
C15 1.532 -1.259 1.868 0.013 -0.010 -0.033
C16 -0.803 -1.110 -1.392 -2.952 2.241 0.566
C17 -2.014 -1.678 -1.014 -0.047 0.069 0.007
H18 -3.877 1.141 -0.762 -0.001 -0.001 -0.004
H19 -1.718 2.143 -1.425 -0.004 0.001 0.002
H20 0.495 1.979 -2.161 0.002 0.018 -0.004
H21 1.567 -0.850 -2.823 -0.003 -0.005 0.007
H22 2.275 0.738 -3.382 -0.014 -0.016 0.018
H23 2.571 1.396 -0.954 -0.012 -0.012 0.001
H24 0.908 1.858 0.668 -0.002 -0.005 0.007
H25 0.164 2.166 2.992 0.001 -0.008 0.000
H26 0.276 0.295 4.607 -0.007 0.003 0.014
H27 1.152 -1.905 3.868 0.004 0.003 -0.004
H28 1.918 -2.209 1.528 -0.001 0.006 -0.001
H29 -0.022 -1.705 -1.538 3.102 -2.353 -0.590
H30 -2.106 -2.747 -0.891 0.004 0.002 -0.004

# CP(C)(=O)c1cccc(-c2ccc(C#N)cc2)c1

atom x y z Fx Fy Fz
C1 -2.534 -1.733 -3.162 0.013 0.018 0.008
P2 -1.399 -2.216 -1.850 -0.180 -0.153 -0.051
C3 -0.294 -3.415 -2.611 -1.852 -2.799 -0.852
O4 -2.061 -2.697 -0.622 0.011 0.028 0.018
C5 -0.376 -0.758 -1.546 0.027 -0.028 0.006
C6 0.300 -0.067 -2.553 0.030 0.020 -0.042
C7 1.074 1.041 -2.232 -0.008 0.007 0.026
C8 1.180 1.459 -0.910 -0.005 -0.006 -0.043
C9 0.516 0.775 0.111 -0.002 0.001 0.034
C10 0.635 1.209 1.520 0.019 -0.017 -0.052
C11 1.839 1.725 2.007 -0.016 0.010 0.034
C12 1.960 2.123 3.329 0.005 -0.002 0.017
C13 0.868 2.006 4.190 -0.019 -0.003 0.004
C14 0.989 2.412 5.560 0.003 0.000 0.000
N15 1.090 2.739 6.667 -0.004 -0.003 -0.022
C16 -0.341 1.491 3.718 0.034 0.009 -0.027
C17 -0.450 1.097 2.393 -0.007 0.015 0.057
C18 -0.264 -0.335 -0.225 -0.018 -0.027 0.032
H19 -3.197 -0.958 -2.781 0.007 -0.003 -0.001
H20 -3.129 -2.601 -3.443 0.003 -0.004 0.004
H21 -2.005 -1.358 -4.037 -0.004 -0.001 0.004
H22 -0.985 -4.475 -2.937 2.120 3.249 0.994
H23 0.191 -3.009 -3.497 -0.076 -0.138 -0.085
H24 0.464 -3.698 -1.883 -0.078 -0.172 -0.030
H25 0.226 -0.383 -3.587 -0.009 -0.003 0.013
H26 1.588 1.586 -3.010 0.001 -0.002 -0.002
H27 1.766 2.336 -0.674 0.009 0.007 0.005
H28 2.697 1.793 1.354 0.017 -0.002 -0.021
H29 2.897 2.512 3.703 -0.011 -0.003 -0.009
H30 -1.185 1.407 4.386 -0.009 0.001 0.012
H31 -1.393 0.714 2.031 -0.016 -0.009 -0.016
H32 -0.783 -0.901 0.539 0.015 0.013 -0.020